Bond lengths and angles (calculated, gas phase, atoms numbered as in the SMILES, hydrogens last):

**CO[C@@H]1NCC[C@@H]1OC(F)(F)F**

bond: length (Å)
C1-O2: 1.409
O2-C3: 1.414
C3-N4: 1.434
N4-C5: 1.470
C5-C6: 1.539
C6-C7: 1.526
C7-O8: 1.430
O8-C9: 1.334
C9-F10: 1.340
C9-F11: 1.341
C9-F12: 1.320
C7-C3: 1.528

angle: value (degrees)
C1-O2-C3: 112.6
O2-C3-N4: 115.9
O2-C3-C7: 106.9
N4-C3-C7: 99.4
C3-N4-C5: 107.5
N4-C5-C6: 103.4
C5-C6-C7: 104.4
C6-C7-O8: 108.7
C6-C7-C3: 103.0
O8-C7-C3: 114.9
C7-O8-C9: 115.9
O8-C9-F10: 113.0
O8-C9-F11: 112.7
O8-C9-F12: 108.5

**CO[C@@H]1NCC[C@H]1OC(F)(F)F**

bond: length (Å)
C1-O2: 1.414
O2-C3: 1.408
C3-N4: 1.446
N4-C5: 1.476
C5-C6: 1.533
C6-C7: 1.513
C7-O8: 1.447
O8-C9: 1.334
C9-F10: 1.338
C9-F11: 1.340
C9-F12: 1.322
C7-C3: 1.525

angle: value (degrees)
C1-O2-C3: 112.4
O2-C3-N4: 112.4
O2-C3-C7: 105.0
N4-C3-C7: 105.4
C3-N4-C5: 109.4
N4-C5-C6: 105.0
C5-C6-C7: 103.0
C6-C7-O8: 107.1
C6-C7-C3: 102.0
O8-C7-C3: 108.7
C7-O8-C9: 115.5
O8-C9-F10: 112.6
O8-C9-F11: 112.9
O8-C9-F12: 108.5